Bond strengths (computed, isolated molecules, 298.15 K, machine-learned potential, ±2 kJ/mol)

NC(Cc1ccncc1)OC(F)(F)F

bond: radicals formed | bond dissociation enthalpy (kJ/mol)
C-C: N[CH]OC(F)(F)F + [CH2]c1ccncc1 | 333
C-H: NC([CH]c1ccncc1)OC(F)(F)F + hydrogen atom, [H] | 389
C-N: amino radical, [NH2] + FC(F)(F)O[CH]Cc1ccncc1 | 390
C-H: N[C](Cc1ccncc1)OC(F)(F)F + hydrogen atom, [H] | 403
C-O: N[CH]Cc1ccncc1 + [O]C(F)(F)F | 412
C-C: [CH2]C(N)OC(F)(F)F + [c]1ccncc1 | 434
N-H: [NH]C(Cc1ccncc1)OC(F)(F)F + hydrogen atom, [H] | 438
C-O: NC([O])Cc1ccncc1 + F[C](F)F | 441
C-H: NC(Cc1c[c]ncc1)OC(F)(F)F + hydrogen atom, [H] | 449
C-H: NC(Cc1[c]cncc1)OC(F)(F)F + hydrogen atom, [H] | 473
C-F: NC(Cc1ccncc1)O[C](F)F + fluorine atom, [F] | 536

CCC(O)NC(=O)c1ccccc1

C-C: ethyl radical, [CH2]C + O=C(N[CH]O)c1ccccc1 | 356
C-C: methyl radical, [CH3] + [CH2]C(O)NC(=O)c1ccccc1 | 383
C-H: CC[C](O)NC(=O)c1ccccc1 + hydrogen atom, [H] | 385
C-O: CC[CH]NC(=O)c1ccccc1 + hydroxyl radical, [OH] | 400
C-N: CC[CH]O + [NH]C(=O)c1ccccc1 | 412
C-N: CCC([NH])O + O=[C]c1ccccc1 | 412
C-H: C[CH]C(O)NC(=O)c1ccccc1 + hydrogen atom, [H] | 420
C-H: [CH2]CC(O)NC(=O)c1ccccc1 + hydrogen atom, [H] | 424
C-C: CCC(O)N[C]=O + phenyl radical, [c]1ccccc1 | 430
N-H: CCC(O)[N]C(=O)c1ccccc1 + hydrogen atom, [H] | 451
O-H: CCC([O])NC(=O)c1ccccc1 + hydrogen atom, [H] | 452
C-H: CCC(O)NC(=O)c1[c]cccc1 + hydrogen atom, [H] | 466
C-H: CCC(O)NC(=O)c1c[c]ccc1 + hydrogen atom, [H] | 472
C-H: CCC(O)NC(=O)c1cc[c]cc1 + hydrogen atom, [H] | 472

C=Cc1cnc(OC)cn1

C-O: C=Cc1cnc([O])cn1 + methyl radical, [CH3] | 286
C-H: [CH2]Oc1cnc(C=C)cn1 + hydrogen atom, [H] | 413
C-O: C=Cc1cn[c]cn1 + methoxy radical, C[O] | 437
C-H: C=[C]c1cnc(OC)cn1 + hydrogen atom, [H] | 445
C-H: C=Cc1cnc(OC)[c]n1 + hydrogen atom, [H] | 448
C-H: C=Cc1[c]nc(OC)cn1 + hydrogen atom, [H] | 451
C-H: [CH]=Cc1cnc(OC)cn1 + hydrogen atom, [H] | 468
C-C: vinyl radical, [CH]=C + COc1cn[c]cn1 | 481

Nc1cnc(S(=O)(=O)c2nnsn2)o1

C-S: Nc1cnc([S](=O)=O)o1 + [c]1nnsn1 | 322
C-S: Nc1cn[c]o1 + O=[S](=O)c1nnsn1 | 346
N-H: [NH]c1cnc(S(=O)(=O)c2nnsn2)o1 + hydrogen atom, [H] | 352
C-N: amino radical, [NH2] + O=S(=O)(c1nnsn1)c1nc[c]o1 | 482
C-H: Nc1[c]nc(S(=O)(=O)c2nnsn2)o1 + hydrogen atom, [H] | 503

CSC(O)C(=O)OCBr

C-S: C[S] + O=C([CH]O)OCBr | 239
C-Br: [CH2]OC(=O)C(O)SC + bromine atom, [Br] | 283
C-S: methyl radical, [CH3] + O=C(OCBr)C(O)[S] | 317
C-O: CS[CH]C(=O)OCBr + hydroxyl radical, [OH] | 336
C-O: CSC(O)C([O])=O + [CH2]Br | 347
C-H: CS[C](O)C(=O)OCBr + hydrogen atom, [H] | 352
C-C: CS[CH]O + O=[C]OCBr | 360
C-O: CSC(O)[C]=O + [O]CBr | 405
C-H: [CH2]SC(O)C(=O)OCBr + hydrogen atom, [H] | 408
C-H: CSC(O)C(=O)O[CH]Br + hydrogen atom, [H] | 417
O-H: CSC([O])C(=O)OCBr + hydrogen atom, [H] | 438

CC(C)CN(C)C(=O)CC(F)(F)F

C-C: isopropyl radical, C[CH]C + [CH2]N(C)C(=O)CC(F)(F)F | 341
C-C: CC(C)CN(C)[C]=O + [CH2]C(F)(F)F | 356
C-C: methyl radical, [CH3] + C[CH]CN(C)C(=O)CC(F)(F)F | 371
C-N: CC(C)C[N]C(=O)CC(F)(F)F + methyl radical, [CH3] | 373
C-N: [CH2]C(C)C + C[N]C(=O)CC(F)(F)F | 379
C-N: C[N]CC(C)C + O=[C]CC(F)(F)F | 382
C-H: [CH2]N(CC(C)C)C(=O)CC(F)(F)F + hydrogen atom, [H] | 387
C-H: CC(C)[CH]N(C)C(=O)CC(F)(F)F + hydrogen atom, [H] | 395
C-C: [CH2]C(=O)N(C)CC(C)C + F[C](F)F | 397
C-H: C[C](C)CN(C)C(=O)CC(F)(F)F + hydrogen atom, [H] | 405
C-H: CC(C)CN(C)C(=O)[CH]C(F)(F)F + hydrogen atom, [H] | 419
C-H: [CH2]C(C)CN(C)C(=O)CC(F)(F)F + hydrogen atom, [H] | 426
C-F: CC(C)CN(C)C(=O)C[C](F)F + fluorine atom, [F] | 530